Computed tautomers (gas phase, 298.15 K, from a machine-learned potential, ±1.7 kJ/mol)

tautomer A,tautomer B,ΔH (A to B) (kJ/mol),ΔG (A to B) (kJ/mol)
CCN(C)C(=O)CSC,CCN(C)C(O)=CSC,72,74